**Tautomers, computed (isolated molecules, 298.15 K, ±1.4 kJ/mol)**

| tautomer A | tautomer B | ΔH (A to B) (kJ/mol) | ΔG (A to B) (kJ/mol) | B at equilibrium (%) |
| --- | --- | --- | --- | --- |
| CSC(C)(C)C[N+](=O)[O-] | CSC(C)(C)C=[N+]([O-])O | 51.7 | 51.0 | <1 |
| CCC(C)C(=O)O | CCC(C)=C(O)O | 108.8 | 104.3 | <1 |
| CCC(C)C(C)=O | CCC(C)=C(C)O | 47.6 | 47.0 | <1 |
| CCC(C)C(C)=O | C=C(O)C(C)CC | 47.1 | 49.3 | <1 |
| CCC(C)C(N)=O | CCC(C)=C(N)O | 101.8 | 103.5 | <1 |
| CCC(C)C(N)=O | CCC(C)C(=N)O | 51.6 | 55.5 | <1 |
| CCC(C)CC(=O)O | CCC(C)C=C(O)O | 107.0 | 105.0 | <1 |
| CCC(C)CC(C)=O | CCC(C)C=C(C)O | 41.1 | 43.7 | <1 |
| CCC(C)CC(C)=O | C=C(O)CC(C)CC | 48.2 | 51.0 | <1 |